Computed conformers (isolated molecules, atoms numbered as in the SMILES, hydrogens last, ±0.1 kcal/mol)

CN(C)[C@](N)(C#N)CC1CCC1:

conformer	shape	energy above the lowest (kcal/mol)
1	C1-N2-C4-N5 -176°; N2-C4-N5-H19 -67°; N2-C4-C8-C9 -56°; C4-C8-C9-C10 180°	0.00
2	C1-N2-C4-N5 -63°; N2-C4-N5-H19 -178°; N2-C4-C8-C9 176°; C4-C8-C9-C10 77°	0.20
3	C1-N2-C4-N5 -175°; N2-C4-N5-H19 49°; N2-C4-C8-C9 -174°; C4-C8-C9-C10 -177°	0.40
4	C1-N2-C4-N5 178°; N2-C4-N5-H19 47°; N2-C4-C8-C9 -64°; C4-C8-C9-C10 -179°	0.92
5	C1-N2-C4-N5 60°; N2-C4-N5-H19 50°; N2-C4-C8-C9 -58°; C4-C8-C9-C10 -88°	1.62

CN(C)[C@](N)(C#N)CC=O:

conformer	shape	energy above the lowest (kcal/mol)
1	C1-N2-C4-N5 61°; N2-C4-N5-H17 -68°; N2-C4-C8-C9 -170°; C4-C8-C9-O10 139°	0.00
2	C1-N2-C4-N5 -175°; N2-C4-N5-H17 41°; N2-C4-C8-C9 -52°; C4-C8-C9-O10 126°	0.18
3	C1-N2-C4-N5 -179°; N2-C4-N5-H17 72°; N2-C4-C8-C9 -53°; C4-C8-C9-O10 -83°	0.19
4	C1-N2-C4-N5 62°; N2-C4-N5-H17 179°; N2-C4-C8-C9 173°; C4-C8-C9-O10 16°; hydrogen bond N5-H···O10 2.16 Å	0.31
5	C1-N2-C4-N5 -174°; N2-C4-N5-H17 67°; N2-C4-C8-C9 -172°; C4-C8-C9-O10 115°	1.13

CN(C)[C@](N)(C#N)CCCO:

conformer	shape	energy above the lowest (kcal/mol)
1	C1-N2-C4-N5 56°; N2-C4-N5-H18 -174°; N2-C4-C8-C9 -74°; C4-C8-C9-C10 62°; C8-C9-C10-O11 -73°; hydrogen bond O11-H···N2 1.87 Å	0.00
2	C1-N2-C4-N5 51°; N2-C4-N5-H18 -80°; N2-C4-C8-C9 -66°; C4-C8-C9-C10 78°; C8-C9-C10-O11 -80°; hydrogen bond O11-H···N2 1.87 Å	1.35
3	C1-N2-C4-N5 -65°; N2-C4-N5-H18 -73°; N2-C4-C8-C9 53°; C4-C8-C9-C10 174°; C8-C9-C10-O11 -60°	2.28
4	C1-N2-C4-N5 59°; N2-C4-N5-H18 48°; N2-C4-C8-C9 175°; C4-C8-C9-C10 81°; C8-C9-C10-O11 -84°; hydrogen bond O11-H···N5 1.90 Å	2.31
5	C1-N2-C4-N5 167°; N2-C4-N5-H18 -81°; N2-C4-C8-C9 -80°; C4-C8-C9-C10 52°; C8-C9-C10-O11 47°; hydrogen bond O11-H···N2 2.01 Å	2.54

CN(C)[C@](N)(C#N)CCN:

conformer	shape	energy above the lowest (kcal/mol)
1	C1-N2-C4-N5 171°; N2-C4-N5-H17 160°; N2-C4-C8-C9 173°; C4-C8-C9-N10 71°; C8-C9-N10-H23 70°; hydrogen bond N5-H···N10 2.05 Å	0.00
2	C1-N2-C4-N5 53°; N2-C4-N5-H17 -76°; N2-C4-C8-C9 -61°; C4-C8-C9-N10 75°; C8-C9-N10-H23 -69°	0.91
3	C1-N2-C4-N5 -174°; N2-C4-N5-H17 67°; N2-C4-C8-C9 -171°; C4-C8-C9-N10 -174°; C8-C9-N10-H23 68°	1.68
4	C1-N2-C4-N5 -60°; N2-C4-N5-H17 -155°; N2-C4-C8-C9 56°; C4-C8-C9-N10 -76°; C8-C9-N10-H23 -172°	2.04
5	C1-N2-C4-N5 54°; N2-C4-N5-H17 -74°; N2-C4-C8-C9 -53°; C4-C8-C9-N10 -179°; C8-C9-N10-H23 -174°	2.12

CN(C)[C@](N)(C#N)CN:

conformer	shape	energy above the lowest (kcal/mol)
1	C1-N2-C4-N5 -64°; N2-C4-N5-H16 166°; N2-C4-C8-N9 173°; C4-C8-N9-H20 165°	0.00
2	C1-N2-C4-N5 -178°; N2-C4-N5-H16 79°; N2-C4-C8-N9 -61°; C4-C8-N9-H20 -175°	0.17
3	C1-N2-C4-N5 61°; N2-C4-N5-H16 -76°; N2-C4-C8-N9 -178°; C4-C8-N9-H20 -72°	0.31
4	C1-N2-C4-N5 59°; N2-C4-N5-H16 -74°; N2-C4-C8-N9 -59°; C4-C8-N9-H20 -73°	0.95
5	C1-N2-C4-N5 -60°; N2-C4-N5-H16 93°; N2-C4-C8-N9 52°; C4-C8-N9-H20 72°	2.39

CN(C)[C@](N)(C#N)CS:

conformer	shape	energy above the lowest (kcal/mol)
1	C1-N2-C4-N5 172°; N2-C4-N5-H16 -62°; N2-C4-C8-S9 -180°; C4-C8-S9-H20 -66°	0.00
2	C1-N2-C4-N5 173°; N2-C4-N5-H16 -77°; N2-C4-C8-S9 -178°; C4-C8-S9-H20 -68°	0.55
3	C1-N2-C4-N5 -176°; N2-C4-N5-H16 -180°; N2-C4-C8-S9 -172°; C4-C8-S9-H20 81°	1.42
4	C1-N2-C4-N5 -173°; N2-C4-N5-H16 48°; N2-C4-C8-S9 -62°; C4-C8-S9-H20 -87°	1.50
5	C1-N2-C4-N5 -64°; N2-C4-N5-H16 61°; N2-C4-C8-S9 54°; C4-C8-S9-H20 -38°	2.97